Calculated reaction enthalpies from bond strengths (gas phase, 298.15 K, bond dissociation enthalpies in kJ/mol, ±2 kJ/mol)

NC1CNCC1(F)CCO + Cl (hydrogen chloride) → OCCl + CC1(F)CNCC1N
Broken: C-C in NC1CNCC1(F)CCO 378.5, Cl-H in Cl (hydrogen chloride) 431.1
Formed: C-Cl in OCCl 348.1, C-H in CC1(F)CNCC1N 427.4
ΔH = 809.6 - 775.5 = 34.1 kJ/mol

NC1CSc2c[nH]cc21 + ClCl (chlorine) → NC1CSc2c[nH]c(Cl)c21 + Cl (hydrogen chloride)
Broken: C-H in NC1CSc2c[nH]cc21 497.9, Cl-Cl in ClCl (chlorine) 242.0
Formed: C-Cl in NC1CSc2c[nH]c(Cl)c21 424.1, H-Cl in Cl (hydrogen chloride) 431.1
ΔH = 739.9 - 855.2 = -115.3 kJ/mol